# Isomers, calculated (gas phase, 298.15 K)

## C16H27N3O3Si (±4 kJ/mol)

| isomer | enthalpy above the lowest of these (kJ/mol) |
| --- | --- |
| C[C@@H](c1cc(O)c([Si](C)(C)CN)c(/C=N\O)c1)[C@H]1NCCCO1 | 210 |
| Cc1c[nH]cc1NC(=O)[C@@H]1C[C@H]([Si](C)(C)C)[C@@H]1C(=O)NCCO | 0 |

## C4H10N2O2Si (±0.8 kJ/mol)

| isomer | enthalpy above the lowest of these (kJ/mol) |
| --- | --- |
| CC(=O)N/C(C[SiH3])=N/O | 12 |
| CC(=O)N/C(C[SiH3])=N\O | 0 |

## C13H22N8OS (±1.4 kJ/mol)

| isomer | enthalpy above the lowest of these (kJ/mol) |
| --- | --- |
| O=C(Nc1nnsn1)[C@@]12CCCN[C@@H]1[C@@H]1NCNCC[C@@H]1CN2 | 51 |
| O=C(Nc1nnsn1)[C@@]12CCCN[C@@H]1[C@H]1NCNCC[C@H]1CN2 | 40 |
| O=C(Nc1nnsn1)[C@@]12CCCN[C@@H]1[C@H]1NCNCC[C@@H]1CN2 | 26 |
| O=C(Nc1nnsn1)[C@@]12CCCN[C@H]1[C@@H]1NCNCC[C@H]1CN2 | 0 |